Distorted molecules: calculated positions (Å) and forces (eV/Å, ±0.009); atoms in the order of the SMILES, hydrogens last

## C[S@](=O)[C@@H](O)/C=C\c1ccco1

Energy above the relaxed shape: 1.111 eV

22
positions, forces
C -0.770 -1.271 2.443 -0.570 3.070 0.132
S 0.607 -0.199 1.870 -0.820 -0.475 0.226
O 1.015 0.503 3.118 0.448 0.326 0.194
C -0.478 1.209 1.030 3.405 0.009 1.700
O -0.809 1.950 2.100 -3.718 1.669 -1.568
C 0.459 1.918 0.127 -1.317 0.217 1.503
C 0.781 1.493 -1.047 1.867 -1.587 -4.364
C 0.476 0.179 -1.646 1.375 0.865 -2.924
C 0.834 -0.317 -2.944 -0.296 2.170 1.365
C 0.247 -1.567 -3.071 -1.057 0.064 2.842
C -0.397 -1.786 -1.845 0.641 -1.761 -2.622
O -0.240 -0.774 -1.052 -0.313 1.630 2.433
H -1.488 -0.634 3.049 0.806 -0.605 -0.975
H -1.195 -1.666 1.564 -0.778 -0.748 -0.847
H -0.362 -1.974 3.085 0.853 -1.471 0.948
H -1.299 0.726 0.667 -2.009 -1.080 -1.537
H -0.203 1.851 2.771 2.725 -0.523 2.707
H 0.890 2.822 0.463 0.030 0.865 0.554
H 1.457 2.094 -1.748 -0.979 -0.865 1.255
H 1.330 0.252 -3.731 -0.034 -0.233 0.518
H 0.270 -2.211 -3.875 0.058 -1.177 -1.397
H -0.860 -2.632 -1.391 -0.318 -0.360 -0.142

## Nc1ccc(C[N+](=O)[O-])cc1

Energy above the relaxed shape: 0.564 eV

19
positions, forces
N 1.209 -1.913 -2.442 1.806 -1.132 -4.683
C 0.695 -1.192 -1.457 1.077 1.995 3.445
C -0.653 -1.152 -1.185 -0.261 0.601 0.320
C -1.123 -0.452 -0.063 -2.417 -1.006 -0.923
C -0.309 0.165 0.829 0.430 0.218 -0.539
C -0.847 0.913 1.973 0.205 0.718 0.699
N -1.121 2.358 1.578 -0.052 0.048 -0.335
O -0.208 3.176 1.672 -0.441 -0.566 0.087
O -2.233 2.587 1.119 0.227 0.070 0.159
C 1.046 0.145 0.517 2.183 1.486 3.172
C 1.603 -0.532 -0.510 -2.938 -1.056 -1.919
H 2.147 -1.626 -2.840 -1.569 -0.386 1.132
H 0.584 -2.027 -3.267 0.586 -0.083 1.143
H -1.334 -1.619 -1.874 -0.265 -0.118 -0.017
H -2.227 -0.427 0.090 0.978 -0.018 -0.080
H -1.778 0.506 2.344 -0.181 0.095 -0.125
H -0.136 0.996 2.786 0.152 -0.059 0.067
H 1.742 0.668 1.283 -1.084 -0.849 -1.467
H 2.627 -0.589 -0.686 1.563 0.044 -0.138

## CC(=O)O[C@H](CN)CN(C)C

Energy above the relaxed shape: 4.910 eV

27
positions, forces
C 0.950 -1.767 -3.235 -0.494 -0.599 -6.509
C 0.874 -1.409 -1.962 -3.849 2.862 11.675
O 1.476 -1.633 -0.924 2.089 -1.231 -2.069
O -0.289 -0.668 -1.631 -0.651 0.438 -0.236
C -0.549 -0.309 -0.184 -2.320 -2.252 -1.168
C -2.094 -0.119 -0.130 1.767 3.137 2.737
N -2.878 -1.248 -0.305 -1.526 1.679 -2.676
C 0.156 0.890 0.170 5.851 2.047 0.667
N 0.328 1.212 1.583 -1.555 -8.745 0.424
C 0.425 2.434 2.022 10.008 0.012 2.785
C 1.325 0.248 2.302 -3.332 1.617 -2.536
H -0.035 -2.184 -3.678 2.005 0.045 0.938
H 1.903 -2.257 -3.275 0.094 -0.956 -1.135
H 1.016 -0.799 -3.746 0.282 -0.179 -0.405
H -0.382 -1.126 0.508 0.816 -0.377 -0.334
H -2.362 0.342 0.921 0.858 -0.728 -1.751
H -2.187 0.710 -0.804 -1.151 0.173 -0.795
H -2.626 -1.832 0.413 0.376 -2.606 1.049
H -2.786 -1.501 -1.284 0.000 -1.170 0.689
H 1.366 0.714 -0.294 -3.008 0.801 0.880
H -0.232 1.789 -0.266 -0.329 0.332 -0.721
H 0.584 2.657 3.064 -0.493 -0.796 0.612
H -0.113 3.077 1.660 -6.505 6.511 -3.921
H 1.524 2.838 1.604 -1.356 0.014 0.764
H 1.174 0.307 3.329 0.220 0.677 1.760
H 1.094 -0.751 2.048 -0.087 -0.962 -0.657
H 2.220 0.564 1.882 2.293 0.254 -0.067